Calculated enthalpies of homolysis of C=CCC(O)C=CCN (gas phase, 298.15 K, machine-learned potential, ±2 kJ/mol)

{"bond": "C-C", "radicals_formed": "allyl radical ([CH2]C=C) + NCC=C[CH]O", "enthalpy_of_homolysis_kj_per_mol": 218}
{"bond": "C-N", "radicals_formed": "[CH2]C=CC(O)CC=C + amino radical ([NH2])", "enthalpy_of_homolysis_kj_per_mol": 298}
{"bond": "C-H", "radicals_formed": "C=CC[C](O)C=CCN + hydrogen atom ([H])", "enthalpy_of_homolysis_kj_per_mol": 312}
{"bond": "C-H", "radicals_formed": "C=CCC(O)C=C[CH]N + hydrogen atom ([H])", "enthalpy_of_homolysis_kj_per_mol": 324}
{"bond": "C-O", "radicals_formed": "C=CC[CH]C=CCN + hydroxyl radical ([OH])", "enthalpy_of_homolysis_kj_per_mol": 345}
{"bond": "C-H", "radicals_formed": "C=C[CH]C(O)C=CCN + hydrogen atom ([H])", "enthalpy_of_homolysis_kj_per_mol": 365}
{"bond": "C-C", "radicals_formed": "[CH]=CC(O)CC=C + [CH2]N", "enthalpy_of_homolysis_kj_per_mol": 394}
{"bond": "C-C", "radicals_formed": "C=CC[CH]O + [CH]=CCN", "enthalpy_of_homolysis_kj_per_mol": 407}
{"bond": "N-H", "radicals_formed": "C=CCC(O)C=CC[NH] + hydrogen atom ([H])", "enthalpy_of_homolysis_kj_per_mol": 423}
{"bond": "C-C", "radicals_formed": "vinyl radical ([CH]=C) + [CH2]C(O)C=CCN", "enthalpy_of_homolysis_kj_per_mol": 428}
{"bond": "O-H", "radicals_formed": "C=CCC([O])C=CCN + hydrogen atom ([H])", "enthalpy_of_homolysis_kj_per_mol": 448}
{"bond": "C-H", "radicals_formed": "C=CCC(O)[C]=CCN + hydrogen atom ([H])", "enthalpy_of_homolysis_kj_per_mol": 449}
{"bond": "C-H", "radicals_formed": "C=CCC(O)C=[C]CN + hydrogen atom ([H])", "enthalpy_of_homolysis_kj_per_mol": 449}
{"bond": "C-H", "radicals_formed": "C=[C]CC(O)C=CCN + hydrogen atom ([H])", "enthalpy_of_homolysis_kj_per_mol": 451}
{"bond": "C-H", "radicals_formed": "[CH]=CCC(O)C=CCN + hydrogen atom ([H])", "enthalpy_of_homolysis_kj_per_mol": 465}